## Bond dissociation enthalpies of O=c1cc(CCO)cc[nH]1, computed (gas phase, 298.15 K, machine-learned potential, ±0.5 kcal/mol)

bond	radicals formed	bond dissociation enthalpy (kcal/mol)
C-H	O=c1cc(CCO)[c]c[nH]1 + [H]	116.7
C-H	O=c1[c]c(CCO)cc[nH]1 + [H]	116.0
C-H	O=c1cc(CCO)c[c][nH]1 + [H]	113.1
O-H	[O]CCc1cc[nH]c(=O)c1 + [H]	105.8
C-C	O=c1c[c]cc[nH]1 + [CH2]CO	103.1
N-H	O=C1C=C(CCO)C=C[N]1 + [H]	96.7
C-O	[CH2]Cc1cc[nH]c(=O)c1 + [OH]	95.0
C-H	O=c1cc(C[CH]O)cc[nH]1 + [H]	95.0
C-H	O=c1cc([CH]CO)cc[nH]1 + [H]	90.0
C-C	[CH2]c1cc[nH]c(=O)c1 + [CH2]O	75.7